Molecules relaxed and distorted, calculated positions (Å). Atoms in the order of the SMILES, hydrogens last

O/C=C/OCc1ccco1

917.1 kJ/mol higher:
atom x y z
O1 -2.528 -2.481 -1.859
C2 -2.064 -2.327 -0.738
C3 -1.052 -1.492 -0.308
O4 -0.542 -1.388 0.954
C5 -0.642 0.258 1.269
C6 0.535 0.697 0.582
C7 1.996 1.065 1.060
C8 2.441 1.900 -0.180
C9 1.496 1.979 -1.047
O10 0.268 1.458 -0.436
H11 -2.003 -2.016 -2.645
H12 -2.552 -2.794 0.306
H13 -0.382 -0.772 -0.944
H14 -1.347 0.477 1.133
H15 -0.229 0.021 2.292
H16 2.477 0.722 1.904
H17 3.327 2.238 0.072
H18 1.343 2.663 -1.665

Relaxed:
atom x y z
O1 -2.506 -2.574 -1.891
C2 -2.045 -2.280 -0.640
C3 -1.055 -1.435 -0.364
O4 -0.613 -1.298 0.931
C5 -0.530 0.059 1.365
C6 0.561 0.829 0.717
C7 1.860 1.045 1.051
C8 2.420 1.850 0.009
C9 1.417 2.061 -0.878
O10 0.276 1.449 -0.467
H11 -2.005 -2.071 -2.537
H12 -2.558 -2.830 0.133
H13 -0.528 -0.870 -1.127
H14 -1.487 0.559 1.199
H15 -0.335 0.004 2.433
H16 2.352 0.675 1.932
H17 3.425 2.222 -0.067
H18 1.352 2.605 -1.801

C=C[C@@H](C)N/C=C/C(N)=O

Relaxed:
atom x y z
C1 2.452 -0.596 -0.119
C2 1.747 0.439 -0.566
C3 0.769 1.216 0.273
C4 1.286 2.624 0.529
N5 -0.523 1.310 -0.378
C6 -1.421 0.292 -0.410
C7 -1.231 -0.977 0.005
C8 -2.352 -1.916 -0.128
N9 -2.084 -3.192 0.299
O10 -3.458 -1.611 -0.549
H11 3.168 -1.107 -0.746
H12 2.329 -0.961 0.894
H13 1.869 0.790 -1.585
H14 0.644 0.698 1.230
H15 1.422 3.155 -0.414
H16 0.587 3.184 1.149
H17 2.248 2.584 1.036
H18 -0.869 2.229 -0.580
H19 -2.391 0.541 -0.821
H20 -0.289 -1.321 0.406
H21 -2.771 -3.889 0.072
H22 -1.134 -3.492 0.402

550.1 kJ/mol higher:
atom x y z
C1 2.608 -0.712 -0.067
C2 1.858 0.563 -0.652
C3 0.862 1.239 0.249
C4 1.248 2.646 0.604
N5 -0.472 1.381 -0.298
C6 -1.398 0.353 -0.420
C7 -1.231 -0.804 0.038
C8 -2.377 -1.905 -0.054
N9 -2.150 -3.240 0.327
O10 -3.524 -1.613 -0.527
H11 3.144 -1.054 -0.797
H12 2.292 -0.886 0.732
H13 1.809 0.821 -1.540
H14 0.572 0.674 1.308
H15 1.353 3.307 -0.386
H16 0.526 3.246 1.117
H17 2.167 2.552 0.991
H18 -0.883 2.163 -0.589
H19 -2.482 0.596 -0.732
H20 -0.241 -1.330 0.356
H21 -2.823 -3.900 0.033
H22 -1.165 -3.515 0.443

O=[N+]([O-])[C@@H]1C[C@H]1Cl

16.2 kJ/mol higher:
atom x y z
O1 -0.902 1.730 -0.773
N2 -1.378 0.664 -0.410
O3 -2.559 0.362 -0.455
C4 -0.459 -0.344 0.122
C5 0.738 0.146 0.890
C6 0.907 -0.392 -0.486
Cl7 1.627 -1.963 -0.721
H8 -0.969 -1.250 0.398
H9 0.833 1.214 1.001
H10 1.080 -0.532 1.801
H11 1.110 0.303 -1.284

Relaxed:
atom x y z
O1 -0.902 1.730 -0.773
N2 -1.378 0.664 -0.410
O3 -2.559 0.362 -0.455
C4 -0.459 -0.344 0.122
C5 0.738 0.146 0.890
C6 0.907 -0.392 -0.486
Cl7 1.627 -1.963 -0.721
H8 -0.969 -1.250 0.398
H9 0.833 1.214 1.001
H10 1.048 -0.470 1.718
H11 1.110 0.303 -1.284

COCCC(=O)Cc1ccc(C#N)cc1

161.9 kJ/mol higher:
atom x y z
C1 -0.999 3.074 -3.092
O2 -0.828 2.101 -2.109
C3 -1.908 1.196 -1.843
C4 -1.621 0.165 -0.925
C5 -0.352 -0.597 -1.345
O6 -0.523 -1.490 -2.178
C7 1.033 -0.331 -0.855
C8 1.085 -0.796 0.642
C9 1.173 0.155 1.695
C10 1.242 -0.291 2.972
C11 1.206 -1.728 3.204
C12 1.174 -2.238 4.634
N13 1.291 -2.551 5.738
C14 1.068 -2.577 2.203
C15 1.032 -2.131 0.838
H16 -0.149 3.673 -3.127
H17 -1.206 2.561 -4.046
H18 -1.822 3.678 -2.779
H19 -2.165 0.722 -2.842
H20 -2.791 1.886 -1.569
H21 -2.406 -0.439 -0.801
H22 -1.316 0.705 0.041
H23 1.121 0.776 -0.838
H24 1.685 -0.773 -1.455
H25 1.293 1.192 1.491
H26 1.263 0.388 3.816
H27 1.085 -3.671 2.441
H28 1.001 -2.844 0.061

Relaxed:
atom x y z
C1 -0.987 3.062 -3.090
O2 -0.758 2.096 -2.089
C3 -1.882 1.260 -1.910
C4 -1.521 0.212 -0.875
C5 -0.353 -0.608 -1.385
O6 -0.512 -1.463 -2.227
C7 1.015 -0.303 -0.805
C8 1.088 -0.776 0.624
C9 1.168 0.127 1.682
C10 1.208 -0.319 2.997
C11 1.166 -1.687 3.261
C12 1.211 -2.157 4.616
N13 1.246 -2.535 5.711
C14 1.084 -2.603 2.210
C15 1.043 -2.144 0.902
H16 -0.090 3.668 -3.170
H17 -1.188 2.586 -4.055
H18 -1.834 3.703 -2.830
H19 -2.143 0.770 -2.855
H20 -2.743 1.848 -1.578
H21 -2.371 -0.454 -0.729
H22 -1.278 0.698 0.070
H23 1.175 0.774 -0.856
H24 1.756 -0.811 -1.418
H25 1.202 1.189 1.476
H26 1.274 0.383 3.815
H27 1.050 -3.661 2.423
H28 0.973 -2.850 0.086

CC(=O)CCOC[C@@H]1CO1

Relaxed:
atom x y z
C1 0.076 -2.784 -1.930
C2 0.384 -2.572 -0.476
O3 1.445 -2.886 0.018
C4 -0.687 -1.906 0.371
C5 -0.233 -0.513 0.753
O6 -0.073 0.215 -0.458
C7 0.534 1.474 -0.271
C8 -0.361 2.455 0.424
C9 0.204 3.568 1.183
O10 -0.342 2.432 1.856
H11 0.926 -3.234 -2.435
H12 -0.168 -1.820 -2.377
H13 -0.802 -3.422 -2.034
H14 -0.821 -2.496 1.277
H15 -1.635 -1.850 -0.163
H16 -0.963 -0.027 1.403
H17 0.723 -0.565 1.282
H18 0.768 1.844 -1.270
H19 1.464 1.375 0.298
H20 -1.353 2.568 0.000
H21 -0.364 4.481 1.291
H22 1.281 3.663 1.255

137.4 kJ/mol higher:
atom x y z
C1 0.066 -2.807 -1.897
C2 0.377 -2.607 -0.440
O3 1.466 -2.907 -0.014
C4 -0.693 -1.887 0.294
C5 -0.264 -0.483 0.781
O6 -0.147 0.193 -0.492
C7 0.547 1.451 -0.195
C8 -0.329 2.507 0.364
C9 0.253 3.560 1.166
O10 -0.275 2.473 1.831
H11 1.008 -3.267 -2.413
H12 -0.235 -1.842 -2.367
H13 -0.808 -3.451 -2.085
H14 -0.795 -2.456 1.250
H15 -1.601 -1.799 -0.193
H16 -1.032 -0.049 1.448
H17 0.669 -0.626 1.220
H18 0.734 1.869 -1.257
H19 1.506 1.406 0.226
H20 -1.304 2.553 0.049
H21 -0.382 4.538 1.199
H22 1.226 3.655 1.306

O=C[C@@H](CCO)Oc1ccccc1

72.7 kJ/mol higher:
atom x y z
O1 -2.949 0.180 1.438
C2 -2.086 0.563 0.779
C3 -1.342 -0.239 -0.246
C4 -2.163 -0.317 -1.578
C5 -1.488 -1.082 -2.656
O6 -0.406 -0.342 -3.244
O7 -0.145 0.332 -0.510
C8 0.831 0.313 0.438
C9 2.046 0.949 0.137
C10 3.076 0.970 1.053
C11 2.893 0.395 2.285
C12 1.770 -0.259 2.598
C13 0.706 -0.246 1.648
H14 -1.819 1.658 0.821
H15 -1.215 -1.257 0.125
H16 -3.130 -0.767 -1.306
H17 -2.343 0.756 -1.873
H18 -2.219 -1.277 -3.457
H19 -1.165 -2.077 -2.269
H20 0.117 -0.095 -2.542
H21 2.105 1.409 -0.905
H22 3.980 1.525 0.782
H23 3.716 0.462 3.016
H24 1.612 -0.700 3.568
H25 -0.247 -0.797 1.928

Relaxed:
atom x y z
O1 -2.998 0.131 1.448
C2 -2.101 0.571 0.776
C3 -1.365 -0.258 -0.260
C4 -2.180 -0.286 -1.546
C5 -1.514 -1.085 -2.659
O6 -0.435 -0.402 -3.265
O7 -0.105 0.330 -0.556
C8 0.849 0.318 0.431
C9 2.044 0.963 0.113
C10 3.071 1.003 1.038
C11 2.920 0.405 2.288
C12 1.728 -0.232 2.597
C13 0.682 -0.283 1.673
H14 -1.783 1.628 0.836
H15 -1.237 -1.276 0.116
H16 -3.145 -0.731 -1.301
H17 -2.356 0.735 -1.894
H18 -2.237 -1.269 -3.451
H19 -1.194 -2.057 -2.269
H20 0.130 -0.087 -2.555
H21 2.143 1.425 -0.859
H22 3.995 1.505 0.785
H23 3.722 0.439 3.010
H24 1.597 -0.700 3.562
H25 -0.232 -0.788 1.944